Conformers (computed, gas phase, atoms numbered as in the SMILES, hydrogens last, machine-learned potential, ±0.1 kcal/mol):

C#CC[C@H]1CC[C@H](CC(C)=O)C1=O

conformer,shape,relative energy (kcal/mol)
1,C2-C3-C4-C5 -53°; C6-C7-C8-C9 -65°; C7-C8-C9-C10 178°,0.00
2,C2-C3-C4-C5 65°; C6-C7-C8-C9 -65°; C7-C8-C9-C10 176°,0.14
3,C2-C3-C4-C5 -57°; C6-C7-C8-C9 74°; C7-C8-C9-C10 -175°,0.81
4,C2-C3-C4-C5 64°; C6-C7-C8-C9 74°; C7-C8-C9-C10 -177°,0.90
5,C2-C3-C4-C5 65°; C6-C7-C8-C9 168°; C7-C8-C9-C10 136°,1.58

C#CC[C@H]1CC[C@@H](CC(C)=O)C1=O

conformer,shape,relative energy (kcal/mol)
1,C2-C3-C4-C5 67°; C6-C7-C8-C9 65°; C7-C8-C9-C10 175°,0.00
2,C2-C3-C4-C5 65°; C6-C7-C8-C9 62°; C7-C8-C9-C10 -172°,0.44
3,C2-C3-C4-C5 -52°; C6-C7-C8-C9 -73°; C7-C8-C9-C10 174°,0.91
4,C2-C3-C4-C5 67°; C6-C7-C8-C9 -74°; C7-C8-C9-C10 176°,1.05
5,C2-C3-C4-C5 -52°; C6-C7-C8-C9 -172°; C7-C8-C9-C10 -139°,1.10

C#CC[C@H]1CC[C@H](CC=C)C1=O

conformer,shape,relative energy (kcal/mol)
1,C2-C3-C4-C5 -55°; C6-C7-C8-C9 66°; C7-C8-C9-C10 -119°,0.00
2,C2-C3-C4-C5 64°; C6-C7-C8-C9 65°; C7-C8-C9-C10 -117°,0.07
3,C2-C3-C4-C5 -55°; C6-C7-C8-C9 63°; C7-C8-C9-C10 116°,0.44
4,C2-C3-C4-C5 -54°; C6-C7-C8-C9 -54°; C7-C8-C9-C10 -100°,0.58
5,C2-C3-C4-C5 -55°; C6-C7-C8-C9 73°; C7-C8-C9-C10 5°,0.64